## Computed conformers of CN(C)CC(=O)OC(=O)CC(=O)O (isolated molecules, atoms numbered as in the SMILES, hydrogens last, from a machine-learned potential, ±0.004 eV)

{"conformer": "1", "shape": "C1-N2-C4-C5 155°; N2-C4-C5-O6 147°; C4-C5-O7-C8 -29°; C5-O7-C8-O9 -48°; O7-C8-C10-C11 -165°", "delta_e_ev": 0.000}
{"conformer": "2", "shape": "C1-N2-C4-C5 152°; N2-C4-C5-O6 143°; C4-C5-O7-C8 -33°; C5-O7-C8-O9 -38°; O7-C8-C10-C11 -68°", "delta_e_ev": 0.006}
{"conformer": "3", "shape": "C1-N2-C4-C5 65°; N2-C4-C5-O6 -1°; C4-C5-O7-C8 155°; C5-O7-C8-O9 159°; O7-C8-C10-C11 -48°", "delta_e_ev": 0.054}
{"conformer": "4", "shape": "C1-N2-C4-C5 163°; N2-C4-C5-O6 145°; C4-C5-O7-C8 -39°; C5-O7-C8-O9 -31°; O7-C8-C10-C11 40°", "delta_e_ev": 0.056}
{"conformer": "5", "shape": "C1-N2-C4-C5 60°; N2-C4-C5-O6 18°; C4-C5-O7-C8 -40°; C5-O7-C8-O9 -20°; O7-C8-C10-C11 -76°", "delta_e_ev": 0.098}